Proton affinities, calculated (isolated molecules, 298.15 K, machine-learned potential, ±0.02 eV)

COC(=O)c1cccc2cc(S)[nH]c12

{"ion_formed": "COC(=[OH+])c1cccc2cc(S)[nH]c12", "atom": "O", "proton_affinity_ev": 8.828}
{"ion_formed": "COC(=O)c1cccc2cc([SH2+])[nH]c12", "atom": "S", "proton_affinity_ev": 8.175}
{"ion_formed": "C[OH+]C(=O)c1cccc2cc(S)[nH]c12", "atom": "O", "proton_affinity_ev": 7.928}

CS(=O)(=O)C(O)C(=O)OCN

{"ion_formed": "CS(=O)(=O)C(O)C(=O)OC[NH3+]", "atom": "N", "proton_affinity_ev": 9.240}
{"ion_formed": "CS(=O)(=O)C(O)C(=[OH+])OCN", "atom": "O", "proton_affinity_ev": 8.628}

COc1c[nH]c(OC)n1

{"ion_formed": "COc1c[nH]c(OC)[nH+]1", "atom": "N", "proton_affinity_ev": 9.868}
{"ion_formed": "COc1nc([OH+]C)c[nH]1", "atom": "O", "proton_affinity_ev": 8.353}
{"ion_formed": "COc1c[nH]c([OH+]C)n1", "atom": "O", "proton_affinity_ev": 7.704}

CSC1CCCC1S(C)(=O)=O

{"ion_formed": "C[SH+]C1CCCC1S(C)(=O)=O", "atom": "S", "proton_affinity_ev": 8.993}
{"ion_formed": "CSC1CCCC1S(C)(=O)=[OH+]", "atom": "O", "proton_affinity_ev": 8.909}

COC(O)CCCO

{"ion_formed": "C[OH+]C(O)CCCO", "atom": "O", "proton_affinity_ev": 9.174}
{"ion_formed": "COC([OH2+])CCCO", "atom": "O", "proton_affinity_ev": 9.108}

NC12CCC1CC(OC(F)(F)F)N2

{"ion_formed": "[NH3+]C12CCC1CC(OC(F)(F)F)N2", "atom": "N", "proton_affinity_ev": 9.498}
{"ion_formed": "NC12CCC1CC(OC(F)(F)F)[NH2+]2", "atom": "N", "proton_affinity_ev": 9.421}

CSc1cc(C(=O)O)[nH]n1

{"ion_formed": "CSc1cc(C(=O)O)[nH][nH+]1", "atom": "N", "proton_affinity_ev": 9.194}
{"ion_formed": "C[SH+]c1cc(C(=O)O)[nH]n1", "atom": "S", "proton_affinity_ev": 8.529}
{"ion_formed": "CSc1cc(C(O)=[OH+])[nH]n1", "atom": "O", "proton_affinity_ev": 8.292}

CCOc1cc(NO)c(NC)c(C(=O)OC)c1

{"ion_formed": "CCOc1cc(NO)c([NH2+]C)c(C(=O)OC)c1", "atom": "N", "proton_affinity_ev": 10.180}
{"ion_formed": "CCOc1cc([NH2+]O)c(NC)c(C(=O)OC)c1", "atom": "N", "proton_affinity_ev": 9.429}
{"ion_formed": "CC[OH+]c1cc(NO)c(NC)c(C(=O)OC)c1", "atom": "O", "proton_affinity_ev": 8.520}